Geometry, calculated (gas phase, Å, at the energy minimum):

44
C17H24N2O
C 1.23 -1.92 -0.83
H -3.95 -1.36 1.77
C -0.98 -1.13 3.05
C -2.44 -1.49 4.76
C 0.87 3.49 -1.66
H 1.16 1.40 0.49
H -1.07 0.45 0.23
C -0.06 2.65 -0.78
H -1.89 -1.78 -1.41
H 0.64 -2.22 -1.70
C 2.47 -1.19 -1.34
H 3.09 -0.84 -0.50
C -0.26 0.16 -0.45
C 0.42 -0.91 2.68
H -0.36 3.15 0.14
N -1.94 -1.14 2.11
H 1.33 -0.28 -2.92
H 2.77 1.59 -1.03
H 2.40 2.78 -3.08
H 3.08 -1.91 -1.87
H -2.60 -1.62 5.83
H 1.54 -2.84 -0.33
H -2.40 -0.74 -2.76
H 0.34 4.26 -2.22
C 1.86 1.30 -1.56
O -0.81 -0.03 -1.75
C -3.50 -1.53 3.87
H 3.03 0.16 -2.91
H -0.56 -1.79 0.31
H 1.06 -0.75 3.53
C 0.31 -1.16 0.12
C 0.71 1.34 -0.51
H -4.52 -1.69 4.20
C 1.52 2.43 -2.54
C -2.02 -0.74 -1.74
H -2.75 -0.26 -1.08
H 0.80 2.06 -3.27
H 1.63 3.98 -1.05
H 2.03 -0.73 1.42
H -0.96 2.41 -1.35
C 2.17 -0.01 -2.26
C -3.19 -1.35 2.54
N -1.19 -1.29 4.37
C 0.97 -0.91 1.45
SMILES: CO[C@@H]1[C@@H]2CCC[C@@H]2CCC[C@H]1/C=C\c1ncccn1